Computed geometry (isolated molecules, Å, at the energy minimum)

**C#CCNC(=O)OCCc1ccccc1, C12H13NO2**

28
C12H13NO2
H 4.55 1.24 3.61
H 3.31 3.29 3.00
H 2.28 -0.98 0.73
H 0.50 2.03 -0.55
C -0.56 0.47 0.47
C 3.79 1.20 2.85
C 2.51 -0.05 1.24
H -5.78 -3.69 -1.55
H 1.01 0.39 -0.97
H -3.32 0.07 -2.01
C -4.04 -2.53 -2.43
N -2.60 -0.59 -2.21
C -1.59 -0.67 -1.30
C 2.10 2.30 1.53
C 1.80 1.11 0.88
H -2.04 -2.37 -3.05
H -0.38 -0.52 0.88
C 0.71 1.03 -0.15
C -2.93 -1.76 -3.00
H -0.93 1.13 1.26
C 3.49 -0.00 2.21
H 1.56 3.20 1.26
O -0.77 -1.55 -1.24
H -3.19 -1.45 -4.01
O -1.63 0.41 -0.48
C -4.97 -3.14 -1.96
H 4.03 -0.90 2.48
C 3.09 2.35 2.51

Rotational constants (GHz): 2.218, 0.199, 0.192

**CP(C)[C@@H](N)C(=O)NCO, C5H13N2O2P**

23
C5H13N2O2P
O -0.19 -0.25 -2.98
P 1.12 0.37 1.65
H 3.00 -1.12 1.50
H 1.10 2.09 -0.07
H -2.44 0.88 1.67
H 1.65 -1.90 2.31
C -0.85 -0.56 -0.14
H -2.07 -0.92 -2.50
H 1.51 0.52 -0.79
H 2.70 1.41 0.17
H -1.51 1.27 -0.68
O -0.50 -1.69 -0.49
H -1.15 1.57 2.39
H 1.64 -1.76 0.54
C -1.45 -0.02 -2.40
C 1.65 1.16 0.08
C -0.66 -0.07 1.28
H -1.91 0.80 -2.94
C 1.92 -1.26 1.47
H 0.14 -1.05 -2.56
N -1.47 1.12 1.54
N -1.38 0.33 -1.00
H -0.88 -0.92 1.93

Rotational constants (GHz): 1.615, 0.801, 0.713